Geometry (computed, gas phase, Å, at the energy minimum)

35
C11H16FN3O2S2
S -1.072 0.042 0.361
H -3.646 -0.727 -0.160
H 2.750 -0.511 4.130
C 1.391 4.459 1.185
H -3.396 -0.025 -1.753
F -1.811 -3.211 -2.886
C 2.096 2.190 2.506
N 1.487 1.714 1.416
H 2.651 0.613 -2.333
H -2.747 -4.210 -1.427
H 0.928 -1.252 0.106
C 1.372 0.390 1.369
H -1.896 -2.767 0.374
C 2.440 0.111 -1.395
C 2.385 0.135 3.343
H -1.129 -0.822 -1.848
O 1.925 4.075 -0.036
C -1.528 -2.563 -0.634
C 0.701 -0.182 0.142
O 1.109 0.457 -1.039
H 1.422 5.544 1.253
N 1.799 -0.460 2.299
C -1.662 -1.071 -0.931
C -2.467 -3.182 -1.650
C -3.653 -2.222 -1.743
H 1.720 3.133 -0.121
H 2.539 -0.969 -1.527
H 3.156 0.445 -0.640
H -3.941 -2.121 -2.787
H -4.508 -2.620 -1.201
N 2.571 1.437 3.507
C -3.172 -0.888 -1.130
H 0.368 4.108 1.320
H -0.518 -2.955 -0.725
S 2.336 3.903 2.653
SMILES: CO[C@H](S[C@@H]1CC[C@@H](F)C1)c1ncnc(SCO)n1

26
C6H12N2O5S
C 1.084 -0.970 -2.208
H 1.287 1.366 4.101
H 0.774 1.461 0.643
C 0.484 -2.225 -1.593
C -0.150 1.407 1.219
H -1.701 0.263 -1.372
O -2.346 -0.115 1.182
S -0.970 -0.191 0.798
C -0.974 -1.822 -1.373
H 2.164 -0.914 -2.087
O -1.504 3.303 1.523
N 0.431 0.112 -1.457
H -1.542 -1.902 -2.299
H 1.509 0.098 2.869
C -0.870 -0.334 -1.007
O -1.168 2.561 -0.492
C 1.297 1.151 3.039
H 0.369 0.985 -1.959
H 0.585 -3.095 -2.238
O -0.012 1.479 2.566
H 0.851 -0.921 -3.277
N -1.023 2.535 0.727
H -1.479 -2.412 -0.612
O -0.096 -1.160 1.399
H 2.043 1.775 2.544
H 0.956 -2.434 -0.636
SMILES: CO[C@H]([N+](=O)[O-])S(=O)(=O)[C@@H]1CCCN1

41
C9H18F4N2O5S2Si
H -2.948 -1.025 -2.856
C -0.705 -3.048 -1.518
O -0.420 -1.843 1.473
F 3.009 4.170 0.557
H 1.678 2.304 1.393
H 0.201 -3.267 -0.953
H 0.703 -2.769 2.881
H -1.384 -3.894 -1.399
N 0.850 0.567 0.552
C 3.145 4.115 -0.772
F 0.674 3.000 -0.788
H -0.444 -2.977 -2.575
H -0.713 -3.699 2.343
H -0.924 -2.300 3.437
C 1.526 0.975 -1.678
C 0.795 -0.029 -0.781
S 3.507 0.786 0.930
C 1.768 2.173 -0.788
F 2.375 5.057 -1.292
H 0.924 1.247 -2.539
O -0.539 -0.177 -1.209
F 4.402 4.393 -1.072
H 0.864 -0.122 1.293
H -2.542 1.222 0.235
C -0.347 -2.705 2.609
H -2.344 -2.567 1.162
C -1.725 -1.686 0.950
S -2.629 -0.358 1.774
Si -1.510 -1.481 -0.934
N -2.135 1.060 1.147
H -3.588 -0.228 -1.413
H -3.813 -1.954 -1.625
O -3.994 -0.524 1.379
H 4.223 1.908 1.065
C 1.882 1.570 0.620
H 1.284 -1.007 -0.800
C -3.112 -1.134 -1.784
O -2.236 -0.371 3.146
H 2.486 0.585 -2.005
O 2.875 2.886 -1.271
H -1.120 1.147 1.109
SMILES: CO[C@H]([Si](C)(C)O[C@H]1C[C@](F)(OC(F)(F)F)[C@H](S)N1)S(N)(=O)=O

41
C9H18F4N2O5S2Si
F -5.509 -1.933 1.319
O -0.436 1.309 -1.168
Si 1.182 1.415 -0.910
O 0.704 2.210 2.320
F -4.608 0.007 1.135
C -1.324 -1.917 -0.390
H 4.927 0.210 1.324
F -3.177 -1.861 -1.855
C -4.765 -1.174 0.539
H 1.948 1.136 -3.234
H 3.258 0.853 -2.090
H -1.321 0.227 -2.632
H 3.632 -0.807 2.000
S -1.214 -3.677 -0.766
H 0.899 3.632 0.088
C 1.540 3.211 -0.683
O -3.587 -1.814 0.357
N -0.460 -1.088 -1.237
C -1.155 0.166 -1.555
H -3.287 0.630 -1.301
C 1.730 0.467 0.662
H 3.998 -0.862 0.254
H 2.577 3.354 -0.380
H -1.098 -1.757 0.661
C -2.479 0.118 -0.789
O 3.063 0.868 0.909
H -0.195 -3.913 0.067
H -0.243 -1.601 -2.081
H 0.956 -0.572 3.811
H 1.372 3.751 -1.616
S 0.720 0.801 2.092
H 1.931 0.789 3.955
N 1.547 0.093 3.332
H 2.047 -0.404 -2.369
O -0.501 0.065 1.931
C 2.198 0.671 -2.279
F -5.417 -0.957 -0.599
H -2.320 0.553 0.195
H 1.646 -0.610 0.495
C -2.724 -1.367 -0.648
C 3.948 -0.221 1.137
SMILES: CO[C@H]([Si](C)(C)O[C@@H]1C[C@](F)(OC(F)(F)F)[C@@H](S)N1)S(N)(=O)=O